Bonds broken and formed (computed, gas phase, 298.15 K, bond dissociation enthalpies in kJ/mol, ±2 kJ/mol)

C#CC1CCCCC1CO + chlorine, ClCl -> hydrogen chloride, Cl + C#CC1CCCCC1C(O)Cl; broken H-C in C#CC1CCCCC1CO 393.6, Cl-Cl in chlorine, ClCl 242.0; formed H-Cl in hydrogen chloride, Cl 431.1, C-Cl in C#CC1CCCCC1C(O)Cl 348.8; ΔH 635.6 - 779.9 = -144.3 kJ/mol